# Reaction enthalpies from bond strengths, calculated (isolated molecules, 298.15 K, bond dissociation enthalpies in kJ/mol, machine-learned potential, ±2 kJ/mol)

ON=Cc1cnccn1 + bromine, BrBr → hydrogen bromide, Br + ON=Cc1cnc(Br)cn1; broken H-C in ON=Cc1cnccn1 452.7, Br-Br in bromine, BrBr 192.5; formed H-Br in hydrogen bromide, Br 364.7, C-Br in ON=Cc1cnc(Br)cn1 324.2; ΔH 645.2 - 688.9 = -43.7 kJ/mol

CSC(O)CCl + hydrogen, [H][H] → CSC(C)O + hydrogen chloride, Cl; broken C-Cl in CSC(O)CCl 350.5, H-H in hydrogen, [H][H] 435.4; formed C-H in CSC(C)O 425.7, Cl-H in hydrogen chloride, Cl 431.1; ΔH 785.9 - 856.8 = -70.9 kJ/mol

CCC=CC(=O)CCN + hydrogen chloride, Cl → CCC=CCl + NCCC=O; broken C-C in CCC=CC(=O)CCN 408.9, Cl-H in hydrogen chloride, Cl 431.1; formed C-Cl in CCC=CCl 401.2, C-H in NCCC=O 375.1; ΔH 840.0 - 776.3 = 63.7 kJ/mol

C[Si](C)(C)c1ncccc1CO + chlorine, ClCl → hydrogen chloride, Cl + C[Si](C)(CCl)c1ncccc1CO; broken H-C in C[Si](C)(C)c1ncccc1CO 420.7, Cl-Cl in chlorine, ClCl 242.0; formed H-Cl in hydrogen chloride, Cl 431.1, C-Cl in C[Si](C)(CCl)c1ncccc1CO 343.3; ΔH 662.7 - 774.4 = -111.7 kJ/mol